**Heats of reaction, computed (gas phase, 298.15 K, ±0.03 eV)**

| reaction | ΔH (eV) | Gibbs energy of reaction (eV) |
| --- | --- | --- |
| C=CCC(=O)CCN + BrBr -> NCCC(=O)CC(Br)CBr | -1.278 | -0.758 |
| C=CCC(=O)CCN + NO -> C=CCC(CCN)=NO + O | -0.402 | -0.325 |
| C=CCC(=O)CCN + CN -> C=CCC(CCN)=NC + O | 0.012 | 0.073 |
| C=CCC(=O)CCN + C#N -> C=CCC(O)(C#N)CCN | -0.651 | -0.129 |
| C#CC1CCCC1Cl -> C#CC1=CCCC1 + Cl | 0.448 | -0.015 |
| C#CC1CCCC1Cl + C -> C#C + CC1CCCC1Cl | 0.268 | 0.279 |
| C#CC1CCCC1Cl -> C#CC1C=CCC1 + Cl | 0.635 | 0.176 |
| C#CC1CCCC1Cl + O -> C#CC1CCCC1O + Cl | 0.164 | 0.186 |